**Proton affinities of COC(=O)c1cccc(OC(C)=O)n1 (computed, gas phase, 298.15 K, ±2 kJ/mol)**

| ion formed | atom | proton affinity (kJ/mol) |
| --- | --- | --- |
| COC(=O)c1cccc(OC(C)=O)[nH+]1 | N | 950.2 |
| COC(=[OH+])c1cccc(OC(C)=O)n1 | O | 886.5 |